**Computed reaction energies (isolated molecules, 298.15 K, machine-learned potential, ±0.6 kcal/mol)**

| reaction | ΔH (kcal/mol) | ΔG (kcal/mol) |
| --- | --- | --- |
| CCC#CCC=O + hydrogen peroxide (OO) ⇌ CCC#CCC(=O)O + water (O) | -87.4 | -85.9 |
| CCC#CCC=O + methanol (CO) ⇌ CCC#CCC(O)OC | -12.3 | 0.7 |
| CCC#CCCN + methane (C) ⇌ CCC#CCC + methylamine (CN) | 5.5 | 3.9 |
| CCC#CCCN + chlorine (ClCl) ⇌ CC(Cl)C#CCCN + hydrogen chloride (Cl) | -28.1 | -27.3 |
| CCC#CC[N+](=O)[O-] + 3 hydrogen ([H][H]) ⇌ CCC#CCN + 2 water (O) | -106.5 | -103.0 |
| CCC#CC[N+](=O)[O-] + chlorine (ClCl) ⇌ O=[N+]([O-])CC#CCCCl + hydrogen chloride (Cl) | -27.5 | -27.0 |
| CCCC#CCC(=O)O + chlorine (ClCl) ⇌ CCC(Cl)C#CCC(=O)O + hydrogen chloride (Cl) | -27.8 | -27.2 |
| CCCC#CCC(=O)O + chlorine (ClCl) ⇌ CCCC#CC(Cl)C(=O)O + hydrogen chloride (Cl) | -22.3 | -21.7 |